Computed positions (Å) and forces (kcal/mol/Å, ±0.2), a distorted molecule. Atoms in the order of the SMILES, hydrogens last

**COC(=O)/C=C/C(=O)Cc1ccc(F)cc1**

Energy above the relaxed shape: 163.0 kcal/mol

| atom | x (Å) | y (Å) | z (Å) | Fx (kcal/mol/Å) | Fy (kcal/mol/Å) | Fz (kcal/mol/Å) |
| --- | --- | --- | --- | --- | --- | --- |
| C1 | 2.415 | -1.414 | -4.617 | 75.6 | 152.0 | 168.6 |
| O2 | 1.782 | -1.845 | -3.390 | -40.6 | -13.0 | 25.7 |
| C3 | 1.657 | -1.011 | -2.289 | 116.7 | 69.4 | -61.8 |
| O4 | 2.314 | 0.066 | -2.245 | -52.1 | -56.6 | -9.7 |
| C5 | 1.040 | -1.569 | -1.115 | 72.3 | -12.7 | -224.2 |
| C6 | 0.898 | -0.941 | -0.120 | -53.5 | 121.4 | 257.7 |
| C7 | 0.136 | -1.599 | 1.079 | 12.9 | 31.6 | -31.3 |
| O8 | -0.404 | -2.678 | 1.010 | 7.8 | 6.9 | -0.2 |
| C9 | 0.069 | -0.681 | 2.241 | -38.6 | 14.3 | 118.0 |
| C10 | -0.913 | 0.568 | 2.121 | 57.1 | -17.7 | -34.9 |
| C11 | -2.246 | 0.308 | 1.822 | -48.7 | -72.8 | 37.1 |
| C12 | -3.137 | 1.322 | 1.620 | 244.2 | 68.0 | 27.2 |
| C13 | -2.369 | 2.658 | 1.439 | -526.1 | -116.2 | -76.2 |
| F14 | -3.380 | 3.594 | 1.078 | 45.0 | -7.3 | 8.7 |
| C15 | -1.267 | 2.876 | 1.676 | 417.7 | 191.5 | 73.1 |
| C16 | -0.427 | 1.860 | 1.979 | 116.4 | -107.4 | 44.6 |
| H17 | 3.535 | -1.105 | -4.210 | -55.8 | -26.7 | -41.3 |
| H18 | 1.997 | -0.434 | -4.845 | -2.0 | -2.5 | -8.8 |
| H19 | 2.319 | -2.046 | -5.342 | -9.9 | -95.5 | -85.9 |
| H20 | 0.669 | -2.415 | -1.259 | -69.8 | -172.4 | -18.5 |
| H21 | 1.232 | 0.076 | -0.064 | 3.4 | 7.9 | 10.3 |
| H22 | -0.406 | -1.272 | 3.196 | 27.3 | 22.7 | -53.6 |
| H23 | 1.065 | -0.314 | 2.658 | -23.5 | -11.5 | -25.0 |
| H24 | -2.575 | -0.817 | 1.993 | 9.5 | 55.4 | -17.1 |
| H25 | -3.993 | 1.266 | 1.250 | -171.7 | -11.8 | -57.9 |
| H26 | -0.726 | 3.916 | 1.694 | -37.7 | -41.2 | -9.2 |
| H27 | 0.784 | 1.847 | 2.184 | -75.7 | 24.0 | -15.6 |